Calculated geometry and vibrations (isolated molecules, Å, at the energy minimum):

**ON[C@@H]1CC[C@@H](F)CN1, C5H11FN2O**

20
ON[C@@H]1CC[C@@H](F)CN1 C5H11FN2O
N -1.555 -0.532 1.634
H -2.236 -0.884 0.965
O -1.181 -1.721 2.359
H 0.122 0.060 -2.401
N 0.034 -1.183 -0.035
H -1.359 -1.473 3.268
C 0.393 1.529 -0.844
H 0.384 0.145 1.588
H 1.228 1.870 -0.227
C -0.772 1.102 0.045
F 2.011 0.740 -2.383
H 0.106 2.355 -1.494
C 0.876 0.361 -1.672
H 2.069 -0.519 -0.144
C -0.399 -0.121 0.864
C 1.227 -0.815 -0.786
H -1.638 0.850 -0.572
H 0.208 -2.015 0.514
H 1.544 -1.659 -1.394
H -1.061 1.912 0.713

Harmonic vibrations (cm^-1): 95, 142, 201, 240, 270, 326, 340, 355, 452, 476, 512, 519, 629, 809, 837, 865, 913, 946, 991, 1008, 1040, 1079, 1090, 1131, 1147, 1161, 1215, 1234, 1247, 1284, 1312, 1330, 1343, 1352, 1383, 1398, 1414, 1431, 1483, 1491, 1502, 1512, 1518, 2965, 2973, 3039, 3044, 3070, 3103, 3107, 3110, 3462, 3539, 3843
Zero-point energy: 109.0 kcal/mol
Entropy at 298.15 K (vibrations below 60 cm^-1 counted as 60): 377.0 J/(mol K)
Rotational constants (GHz): 3.945, 0.917, 0.783

**ON[C@@H]1CC[C@H](F)CN1, C5H11FN2O**

20
ON[C@@H]1CC[C@H](F)CN1 C5H11FN2O
H -2.649 -0.789 2.019
H 0.071 1.587 0.883
H 0.309 1.497 -1.712
N -1.253 0.495 1.967
H -1.523 -0.617 -0.475
F 0.664 -1.768 -1.522
C 1.742 -0.254 -0.071
H 1.852 -0.314 -2.227
O -1.696 -0.874 2.077
C -1.060 0.370 -0.476
H 0.417 -1.289 1.066
H 2.211 0.734 -0.045
H 2.525 -0.996 0.076
C 1.111 -0.444 -1.437
H -1.851 1.113 -0.578
C -0.075 0.476 -1.638
H -0.560 0.243 -2.585
N 0.790 -0.346 1.026
C -0.334 0.569 0.846
H -0.690 0.608 2.805

Harmonic vibrations (cm^-1): 88, 134, 202, 212, 292, 321, 373, 391, 412, 473, 517, 655, 730, 805, 842, 859, 881, 906, 951, 993, 995, 1029, 1082, 1111, 1139, 1162, 1173, 1218, 1253, 1292, 1330, 1351, 1362, 1374, 1388, 1389, 1405, 1412, 1475, 1485, 1488, 1505, 1515, 3013, 3030, 3034, 3057, 3068, 3096, 3105, 3112, 3476, 3510, 3843
Zero-point energy: 109.1 kcal/mol
Entropy at 298.15 K (vibrations below 60 cm^-1 counted as 60): 375.9 J/(mol K)
Rotational constants (GHz): 2.824, 1.128, 1.078

**C1NC[C@@H]2CC[C@@H]2N1, C6H12N2**

20
C1NC[C@@H]2CC[C@@H]2N1 C6H12N2
C -1.089 -0.076 0.168
C -0.749 -1.580 0.140
H -1.704 1.523 -0.907
H 1.007 -1.896 1.541
C 1.385 0.476 0.233
N 1.123 1.437 -0.836
H 1.758 -0.431 -0.251
H 0.850 2.330 -0.441
H -0.542 -1.527 2.325
H 2.193 0.849 0.862
H -0.102 -1.825 -0.701
C 0.066 -1.358 1.438
H -0.103 1.660 -2.505
C 0.068 0.942 -1.706
H 0.442 0.022 -2.158
H -2.000 0.073 0.747
C 0.154 0.142 1.077
H -1.580 -2.280 0.161
H 0.038 0.865 1.886
N -1.216 0.653 -1.076

Harmonic vibrations (cm^-1): 176, 192, 326, 357, 415, 478, 513, 641, 669, 743, 764, 786, 852, 896, 932, 946, 951, 984, 1012, 1032, 1077, 1122, 1141, 1184, 1193, 1199, 1230, 1250, 1258, 1272, 1290, 1342, 1365, 1372, 1396, 1419, 1479, 1486, 1490, 1498, 1502, 1515, 3030, 3050, 3052, 3062, 3073, 3076, 3089, 3114, 3115, 3135, 3500, 3528
Zero-point energy: 115.2 kcal/mol
Entropy at 298.15 K (vibrations below 60 cm^-1 counted as 60): 335.1 J/(mol K)
Rotational constants (GHz): 3.465, 2.097, 1.573

**C=C(CO/C=C\C1CCC1)CC(C)=O, C12H18O2**

32
C=C(CO/C=C\C1CCC1)CC(C)=O C12H18O2
H 0.187 2.806 0.976
H -0.112 -4.644 0.301
H -1.652 -1.920 1.683
C 0.235 -2.728 1.107
C 1.158 -1.774 1.811
H 0.664 -1.311 2.666
H 0.109 1.095 -0.783
C -2.004 1.003 -0.570
H 1.534 -4.389 1.104
H -3.004 -0.788 -0.016
H 2.029 -2.324 2.177
C -2.067 -0.273 -0.193
H 2.788 -0.168 -0.821
H -1.369 3.473 0.419
C -0.444 2.985 0.109
H -1.629 3.143 -2.243
H -1.711 -2.938 0.226
H 0.003 4.752 -1.243
H 2.870 -1.890 -0.347
O -0.939 -1.031 -0.032
H 1.398 -1.255 -1.064
C 1.695 -0.639 0.945
H -2.947 1.520 -0.699
C 0.169 3.684 -1.124
C -0.650 2.721 -2.010
O 1.723 0.497 1.364
H 1.235 3.476 -1.198
C -0.750 1.764 -0.797
H -0.199 2.339 -2.924
C 2.233 -1.007 -0.410
C 0.571 -3.986 0.820
C -1.121 -2.193 0.765

Harmonic vibrations (cm^-1): 18, 38, 52, 57, 77, 94, 106, 130, 139, 168, 227, 233, 296, 362, 370, 394, 434, 513, 525, 537, 581, 618, 696, 730, 754, 795, 800, 804, 871, 901, 914, 930, 938, 938, 954, 979, 997, 1010, 1027, 1039, 1042, 1066, 1114, 1137, 1188, 1192, 1205, 1242, 1251, 1254, 1258, 1261, 1268, 1282, 1286, 1297, 1343, 1349, 1393, 1395, 1448, 1457, 1471, 1472, 1481, 1486, 1490, 1514, 1516, 1706, 1715, 1772, 3001, 3038, 3047, 3049, 3053, 3057, 3066, 3096, 3102, 3113, 3121, 3123, 3135, 3144, 3151, 3160, 3176, 3234
Zero-point energy: 173.3 kcal/mol
Entropy at 298.15 K (vibrations below 60 cm^-1 counted as 60): 528.1 J/(mol K)
Rotational constants (GHz): 1.134, 0.422, 0.350

**C=CC(C=C)OC/C=C/[SiH3], C8H14OSi**

24
C=CC(C=C)OC/C=C/[SiH3] C8H14OSi
H 0.768 -2.000 0.259
H -1.403 -2.411 -0.873
H 3.005 0.034 1.341
C 1.630 -0.655 2.780
H 1.501 3.626 -0.732
H 1.486 1.984 -1.594
H -4.220 0.369 -0.471
C -1.654 -0.341 -1.172
C 0.965 0.470 0.649
H 0.591 -0.764 3.066
H 1.042 2.527 1.390
C 1.966 -0.073 1.630
H -3.815 0.132 -2.809
C -0.928 -1.434 -0.911
H -0.043 0.275 1.035
C 0.553 -1.446 -0.662
Si -3.477 -0.415 -1.479
H -3.910 -1.826 -1.408
O 1.125 -0.159 -0.615
H -1.126 0.608 -1.206
H 2.376 -1.028 3.466
H 1.052 -1.977 -1.475
C 1.387 2.553 -0.683
C 1.133 1.951 0.476

Harmonic vibrations (cm^-1): 34, 55, 84, 100, 109, 158, 160, 196, 232, 244, 303, 349, 385, 446, 560, 611, 618, 637, 675, 702, 777, 844, 899, 933, 949, 952, 953, 956, 976, 981, 1010, 1019, 1022, 1030, 1064, 1134, 1160, 1168, 1226, 1303, 1306, 1312, 1326, 1329, 1372, 1406, 1447, 1460, 1492, 1665, 1686, 1692, 2242, 2246, 2249, 2994, 3005, 3070, 3123, 3131, 3140, 3156, 3164, 3169, 3235, 3256
Zero-point energy: 122.5 kcal/mol
Entropy at 298.15 K (vibrations below 60 cm^-1 counted as 60): 465.7 J/(mol K)
Rotational constants (GHz): 1.586, 0.570, 0.496